A relaxed molecule: calculated positions (Å); atoms in no particular order

atom,x (Å),y (Å),z (Å)
C1,0.507,1.624,-1.721
H2,-0.396,0.918,0.140
N3,0.642,-0.587,-0.839
C4,-1.533,-1.314,3.296
H5,1.293,-1.942,0.564
H6,2.295,0.826,-2.571
H7,-1.463,-1.906,4.201
H8,-1.244,-0.284,3.485
H9,0.846,0.439,-3.466
C10,1.338,1.229,-2.898
H11,-2.563,-1.315,2.943
C12,0.358,-1.570,0.152
H13,1.512,2.082,-3.550
C14,0.207,0.604,-0.712
H15,0.223,3.656,-2.238
H16,-0.166,-2.403,-0.314
O17,-0.451,-1.057,1.226
H18,-0.570,3.098,-0.662
O19,-0.204,-3.035,2.261
C20,0.028,2.861,-1.532
C21,-0.659,-1.920,2.239

Bonds of each atom but hydrogen, with their lengths:
C1: C10 1.494, C14 1.466, C20 1.340
N3: C12 1.424, C14 1.274
C4: H7 1.084, H8 1.086, H11 1.089, C21 1.499
C10: C1 1.494, H6 1.089, H9 1.090, H13 1.088
C12: N3 1.424, H5 1.087, H16 1.089, O17 1.439
C14: C1 1.466, H2 1.090, N3 1.274
O17: C12 1.439, C21 1.347
O19: C21 1.204
C20: C1 1.340, H15 1.081, H18 1.082
C21: C4 1.499, O17 1.347, O19 1.204

Double bonds: C1=C20, N3=C14, O19=C21

SMILES: C=C(C)/C=N/COC(C)=O

Atoms in the order of the SMILES: C20, C1, C10, C14, N3, C12, O17, C21, C4, O19